**Heats of reaction, calculated (gas phase, 298.15 K, ±0.6 kcal/mol)**

reaction	reaction enthalpy (kcal/mol)	ΔG (kcal/mol)	log10 K
C#CC=C=CCF + [H][H] (hydrogen) = C=CC=C=CCF	-43.8	-34.8	25.5
C#CC=C=CCF + Cl (hydrogen chloride) = C#CC=CC(Cl)CF	-27.5	-16.1	11.8
C#CC=C=CCF + Cl (hydrogen chloride) = C#CC(Cl)C=CCF	-21.4	-10.3	7.6
C#CC=C=CCF + C=CC=C (1,3-butadiene) = C#CC=C1CC=CCC1CF	-55.6	-40.2	29.5
C#CC=C=CCF + C (methane) = C#C (acetylene) + CC=C=CCF	6.2	6.2	-4.5
C#CC=C=CCF + ClCl (chlorine) = C#CC=C=CC(F)Cl + Cl (hydrogen chloride)	-30.1	-29.3	21.5
C#CC=C=CCF + BrBr (bromine) = C#CC=C(Br)C(Br)CF	-40.0	-27.8	20.4
C#CC=C=CCF + Br (hydrogen bromide) = C#CC=CC(Br)CF	-29.8	-18.7	13.7
CCC=CC(=O)CS + C=CC=C (1,3-butadiene) = CCC1CC=CCC1C(=O)CS	-37.3	-22.1	16.2
CCC=CC(=O)CS + CN (methylamine) = CCC=CC(CS)=NC + O (water)	-0.9	0.6	-0.4
CCC=CC(=O)CS + O (water) = CCCC(O)C(=O)CS	-9.0	2.5	-1.8
CCC=CC(=O)CS + ClCl (chlorine) = CC(Cl)C=CC(=O)CS + Cl (hydrogen chloride)	-29.6	-29.0	21.3
CCC=CC(=O)CS + CO (methanol) = CCC=CC(O)(CS)OC	-6.5	7.0	-5.2
CCC=CC(=O)CS + O (water) = CCC=CC(O)(O)CS	-6.0	6.1	-4.5
CCC=CC(=O)CS + Cl (hydrogen chloride) = CCCC(Cl)C(=O)CS	-11.6	-0.8	0.6
CCC=CC(=O)CS + Cl (hydrogen chloride) = CCC(Cl)CC(=O)CS	-14.4	-3.4	2.5
CC(C)(C)C1CCSC1 + OO (hydrogen peroxide) = CC(C)(C)C1CCS(=O)C1 + O (water)	-52.2	-50.5	37.0
CC(C)(C)C1CCSC1 + ClCl (chlorine) = CC(C)(C)C1CSCC1Cl + Cl (hydrogen chloride)	-28.6	-27.6	20.2
CC(C)(C)C1CCSC1 + ClCl (chlorine) = CC(C)(C)C1(Cl)CCSC1 + Cl (hydrogen chloride)	-31.0	-29.7	21.8
CC(C)(C)C1CCSC1 + C (methane) = CC(C)C (isobutane) + CC1CCSC1	3.0	1.0	-0.7
ONC1CSC(F)S1 + OO (hydrogen peroxide) = O=S1C(NO)CSC1F + O (water)	-45.2	-44.1	32.3
ONC1CSC(F)S1 + ClCl (chlorine) = ONC1CSC(F)(Cl)S1 + Cl (hydrogen chloride)	-23.5	-22.9	16.8
ONC1CSC(F)S1 + OO (hydrogen peroxide) = O=S1CC(NO)SC1F + O (water)	-46.9	-45.8	33.5
ONC1CSC(F)S1 + ClCl (chlorine) = ONC1SC(F)SC1Cl + Cl (hydrogen chloride)	-24.4	-23.8	17.4